Reaction enthalpies from bond strengths (computed, isolated molecules, 298.15 K, bond dissociation enthalpies in kJ/mol, machine-learned potential, ±3 kJ/mol):

CC(C)c1cccc2ccc(C(C)(C)C)cc12 + N (ammonia) → CN (methylamine) + CCc1cccc2ccc(C(C)(C)C)cc12
Broken: C-C in CC(C)c1cccc2ccc(C(C)(C)C)cc12 314.0, N-H in N (ammonia) 448.6
Formed: C-N in CN (methylamine) 352.4, C-H in CCc1cccc2ccc(C(C)(C)C)cc12 363.1
ΔH = 762.6 - 715.5 = 47.1 kJ/mol

CC(C)c1cccc2ccc(C=O)cc12 + C (methane) → CC=O (acetaldehyde) + CC(C)c1cccc2ccccc12 (1-isopropylnaphthalene)
Broken: C-C in CC(C)c1cccc2ccc(C=O)cc12 418.2, C-H in C (methane) 438.0
Formed: C-C in CC=O (acetaldehyde) 353.0, C-H in CC(C)c1cccc2ccccc12 (1-isopropylnaphthalene) 470.9
ΔH = 856.2 - 823.9 = 32.3 kJ/mol

CCc1ccc2cccc(Br)c2c1 + BrBr (bromine) → CC(Br)c1ccc2cccc(Br)c2c1 + Br (hydrogen bromide)
Broken: C-H in CCc1ccc2cccc(Br)c2c1 360.7, Br-Br in BrBr (bromine) 192.5
Formed: C-Br in CC(Br)c1ccc2cccc(Br)c2c1 241.0, H-Br in Br (hydrogen bromide) 364.7
ΔH = 553.2 - 605.7 = -52.5 kJ/mol